Conformers (computed, gas phase, atoms numbered as in the SMILES, hydrogens last, machine-learned potential, ±0.004 eV)

CN[C@@H]1CCC[C@@]2(CCCc3cnoc3)CS[C@@H](C(=O)O)[C@H]12

conformer  shape                                                                                                                                                                          energy above the lowest (eV)
1          C1-N2-C3-C4 -76°; C6-C7-C8-C9 68°; C7-C8-C9-C10 -154°; C8-C9-C10-C11 66°; C9-C10-C11-C12 71°; N2 on C3 axial; C8 on C7 axial; C16 on C7 equatorial; C18 on C22 equatorial      0.000
2          C1-N2-C3-C4 -132°; C6-C7-C8-C9 79°; C7-C8-C9-C10 -170°; C8-C9-C10-C11 -56°; C9-C10-C11-C12 -52°; N2 on C3 axial; C8 on C7 axial; C16 on C7 equatorial; C18 on C22 equatorial   0.100
3          C1-N2-C3-C4 -74°; C6-C7-C8-C9 174°; C7-C8-C9-C10 -180°; C8-C9-C10-C11 -180°; C9-C10-C11-C12 174°; N2 on C3 axial; C8 on C7 axial; C16 on C7 equatorial; C18 on C22 equatorial  0.131
4          C1-N2-C3-C4 -71°; C6-C7-C8-C9 41°; C7-C8-C9-C10 63°; C8-C9-C10-C11 172°; C9-C10-C11-C12 -66°; N2 on C3 axial; C8 on C7 axial; C16 on C7 equatorial; C18 on C22 equatorial      0.150
5          C1-N2-C3-C4 -63°; C6-C7-C8-C9 67°; C7-C8-C9-C10 -173°; C8-C9-C10-C11 179°; C9-C10-C11-C12 -68°                                                                                 0.248

CN[C@@H]1CCC[C@@]2(CCCc3cnoc3)CS[C@H](C(=O)O)[C@H]12

conformer  shape                                                                                                                                                                                                          energy above the lowest (eV)
1          C1-N2-C3-C4 -61°; C6-C7-C8-C9 86°; C7-C8-C9-C10 -67°; C8-C9-C10-C11 -59°; C9-C10-C11-C12 -52°; N2 on C3 axial; C8 on C7 axial; C16 on C7 equatorial; C18 on C22 equatorial; hydrogen bond N2-H···O20 2.09 Å    0.000
2          C1-N2-C3-C4 -58°; C6-C7-C8-C9 -21°; C7-C8-C9-C10 175°; C8-C9-C10-C11 -180°; C9-C10-C11-C12 178°; N2 on C3 axial; C8 on C7 axial; C16 on C7 equatorial; C18 on C22 equatorial; hydrogen bond N2-H···O20 2.03 Å  0.093
3          C1-N2-C3-C4 -154°; C6-C7-C8-C9 49°; C7-C8-C9-C10 169°; C8-C9-C10-C11 178°; C9-C10-C11-C12 174°; hydrogen bond O21-H···N2 1.67 Å                                                                                0.102
4          C1-N2-C3-C4 -68°; C6-C7-C8-C9 84°; C7-C8-C9-C10 -60°; C8-C9-C10-C11 -179°; C9-C10-C11-C12 -64°                                                                                                                 0.172
5          C1-N2-C3-C4 -77°; C6-C7-C8-C9 80°; C7-C8-C9-C10 -60°; C8-C9-C10-C11 -172°; C9-C10-C11-C12 70°; hydrogen bond N2-H···O20 2.01 Å                                                                                 0.204

CN[C@@H]1CCC[C@]2(CCCc3cnoc3)CS[C@@H](C(=O)O)[C@@H]12

conformer  shape                                                                                                                                                                                                             energy above the lowest (eV)
1          C1-N2-C3-C4 72°; C6-C7-C8-C9 -60°; C7-C8-C9-C10 178°; C8-C9-C10-C11 51°; C9-C10-C11-C12 -88°; N2 on C3 equatorial; C8 on C7 axial; C16 on C7 equatorial; C18 on C22 equatorial                                    0.000
2          C1-N2-C3-C4 -60°; C6-C7-C8-C9 75°; C7-C8-C9-C10 176°; C8-C9-C10-C11 64°; C9-C10-C11-C12 66°; N2 on C3 equatorial; C8 on C7 axial; C16 on C7 equatorial; C18 on C22 equatorial; hydrogen bond O21-H···N2 1.78 Å    0.022
3          C1-N2-C3-C4 -60°; C6-C7-C8-C9 -40°; C7-C8-C9-C10 -71°; C8-C9-C10-C11 -67°; C9-C10-C11-C12 68°; N2 on C3 equatorial; C8 on C7 axial; C16 on C7 equatorial; C18 on C22 equatorial; hydrogen bond N2-H···O20 2.25 Å  0.120
4          C1-N2-C3-C4 -73°; C6-C7-C8-C9 -145°; C7-C8-C9-C10 -179°; C8-C9-C10-C11 -62°; C9-C10-C11-C12 93°; N2 on C3 equatorial; C8 on C7 axial; C16 on C7 equatorial; C18 on C22 equatorial                                 0.139
5          C1-N2-C3-C4 -147°; C6-C7-C8-C9 -142°; C7-C8-C9-C10 -169°; C8-C9-C10-C11 -179°; C9-C10-C11-C12 177°; N2 on C3 equatorial; C8 on C7 axial; C16 on C7 equatorial; C18 on C22 equatorial                              0.196

CN[C@@H]1CC[C@@H]2[C@@H](O)CCC[C@H]2O1

conformer  shape                                 energy above the lowest (eV)
1          C1-N2-C3-C4 -178°; C6-C7-O8-H25 180°  0.000
2          C1-N2-C3-C4 -177°; C6-C7-O8-H25 -59°  0.005
3          C1-N2-C3-C4 62°; C6-C7-O8-H25 66°     0.042
4          C1-N2-C3-C4 176°; C6-C7-O8-H25 61°    0.080
5          C1-N2-C3-C4 -84°; C6-C7-O8-H25 179°   0.122